Bond lengths and angles (calculated, gas phase, atoms numbered as in the SMILES, hydrogens last)

C1CCC(C[C@]23CCCCCC[C@@H]2CCCC3)CC1

bond,length (Å)
C1-C2,1.536
C2-C3,1.535
C3-C4,1.529
C4-C5,1.533
C5-C6,1.546
C6-C7,1.543
C7-C8,1.538
C8-C9,1.536
C9-C10,1.526
C10-C11,1.524
C11-C12,1.530
C12-C13,1.542
C13-C14,1.534
C14-C15,1.522
C15-C16,1.522
C16-C17,1.523
C4-C18,1.543
C18-C19,1.535
C19-C1,1.522
C13-C6,1.559
C17-C6,1.544
C1-H20,1.093
C1-H21,1.090
C2-H22,1.091
C2-H23,1.091
C3-H24,1.092
C3-H25,1.094
C4-H26,1.095
C5-H27,1.092
C5-H28,1.093
C7-H29,1.092
C7-H30,1.094
C8-H31,1.089
C8-H32,1.092
C9-H33,1.094
C9-H34,1.093
C10-H35,1.092
C10-H36,1.093
C11-H37,1.094
C11-H38,1.094
C12-H39,1.087
C12-H40,1.093
C13-H41,1.098
C14-H42,1.093
C14-H43,1.094
C15-H44,1.091
C15-H45,1.095
C16-H46,1.093
C16-H47,1.092
C17-H48,1.096
C17-H49,1.089
C18-H50,1.093
C18-H51,1.092
C19-H52,1.093
C19-H53,1.090

angle,value (degrees)
C2-C1-C19,109.8
C1-C2-C3,111.7
C2-C3-C4,111.6
C3-C4-C5,109.6
C3-C4-C18,108.9
C5-C4-C18,114.1
C4-C5-C6,119.4
C5-C6-C7,110.7
C5-C6-C13,109.7
C5-C6-C17,112.0
C7-C6-C13,112.5
C7-C6-C17,105.4
C13-C6-C17,106.3
C6-C7-C8,118.4

C1CCC(CC2CC2)CC1

bond,length (Å)
C1-C2,1.524
C2-C3,1.525
C3-C4,1.527
C4-C5,1.526
C5-C6,1.506
C6-C7,1.501
C7-C8,1.506
C4-C9,1.528
C9-C10,1.526
C10-C1,1.524
C8-C6,1.502
C1-H11,1.094
C1-H12,1.091
C2-H13,1.091
C2-H14,1.094
C3-H15,1.092
C3-H16,1.096
C4-H17,1.097
C5-H18,1.095
C5-H19,1.095
C6-H20,1.082
C7-H21,1.079
C7-H22,1.080
C8-H23,1.081
C8-H24,1.079
C9-H25,1.091
C9-H26,1.096
C10-H27,1.091
C10-H28,1.094

angle,value (degrees)
C2-C1-C10,110.7
C1-C2-C3,110.9
C2-C3-C4,112.1
C3-C4-C5,110.7
C3-C4-C9,110.0
C5-C4-C9,112.2
C4-C5-C6,114.3
C5-C6-C7,119.3
C5-C6-C8,118.5
C7-C6-C8,60.2
C6-C7-C8,59.9
C7-C8-C6,59.9
C4-C9-C10,111.9
C9-C10-C1,111.2

C1CC[C@H](C[C@H]2C[C@@H]3CSCC[C@@H]3C2)COC1

bond,length (Å)
C1-C2,1.524
C2-C3,1.530
C3-C4,1.535
C4-C5,1.532
C5-C6,1.523
C6-C7,1.549
C7-C8,1.535
C8-C9,1.522
C9-S10,1.806
S10-C11,1.806
C11-C12,1.521
C12-C13,1.529
C13-C14,1.527
C4-C15,1.546
C15-O16,1.412
O16-C17,1.417
C17-C1,1.517
C14-C6,1.542
C13-C8,1.536
C1-H18,1.093
C1-H19,1.092
C2-H20,1.092
C2-H21,1.093
C3-H22,1.092
C3-H23,1.092
C4-H24,1.094
C5-H25,1.094
C5-H26,1.096
C6-H27,1.092
C7-H28,1.091
C7-H29,1.091
C8-H30,1.096
C9-H31,1.092
C9-H32,1.090
C11-H33,1.089
C11-H34,1.093
C12-H35,1.092
C12-H36,1.094
C13-H37,1.094
C14-H38,1.094
C14-H39,1.091
C15-H40,1.097
C15-H41,1.089
C17-H42,1.091
C17-H43,1.096

angle,value (degrees)
C2-C1-C17,114.3
C1-C2-C3,114.6
C2-C3-C4,115.9
C3-C4-C5,113.7
C3-C4-C15,113.1
C5-C4-C15,111.1
C4-C5-C6,115.2
C5-C6-C7,113.9
C5-C6-C14,112.1
C7-C6-C14,104.9
C6-C7-C8,105.9
C7-C8-C9,115.5
C7-C8-C13,104.2
C9-C8-C13,115.6